Computed conformers (isolated molecules, atoms numbered as in the SMILES, hydrogens last, from a machine-learned potential, ±0.1 kcal/mol)

C[Si](C)(CF)c1c(N)c(SCS)cc(OC(F)(F)F)c1S

conformer	shape	relative energy (kcal/mol)
1	C1-Si2-C4-F5 48°; C1-Si2-C6-C7 -105°; C6-C7-N8-H30 33°; C7-C9-S10-C11 -101°; C9-S10-C11-S12 70°	0.00
2	C1-Si2-C4-F5 53°; C1-Si2-C6-C7 -118°; C6-C7-N8-H30 163°; C7-C9-S10-C11 -74°; C9-S10-C11-S12 171°	1.31
3	C1-Si2-C4-F5 62°; C1-Si2-C6-C7 -67°; C6-C7-N8-H30 -168°; C7-C9-S10-C11 -102°; C9-S10-C11-S12 63°	1.33
4	C1-Si2-C4-F5 167°; C1-Si2-C6-C7 128°; C6-C7-N8-H30 30°; C7-C9-S10-C11 -74°; C9-S10-C11-S12 157°	1.99
5	C1-Si2-C4-F5 64°; C1-Si2-C6-C7 -65°; C6-C7-N8-H30 -164°; C7-C9-S10-C11 74°; C9-S10-C11-S12 71°	2.38

N[C@](O)(CBr)c1ccc(Cl)cc1

conformer	shape	relative energy (kcal/mol)
1	H13-N1-C2-O3 65°; N1-C2-O3-H15 -69°; N1-C2-C4-Br5 65°; N1-C2-C6-C7 -145°	0.00
2	H13-N1-C2-O3 46°; N1-C2-O3-H15 -161°; N1-C2-C4-Br5 175°; N1-C2-C6-C7 -128°	1.82
3	H13-N1-C2-O3 55°; N1-C2-O3-H15 58°; N1-C2-C4-Br5 58°; N1-C2-C6-C7 -152°	2.36
4	H13-N1-C2-O3 -80°; N1-C2-O3-H15 -33°; N1-C2-C4-Br5 -63°; N1-C2-C6-C7 30°	2.84
5	H13-N1-C2-O3 45°; N1-C2-O3-H15 68°; N1-C2-C4-Br5 180°; N1-C2-C6-C7 -148°	3.72